Computed effects of one substituent (isolated molecules, 298.15 K, ±0.03 eV):

Bond dissociation enthalpy

substituent: molecule; product; bond dissociation enthalpy (eV)
acetamido: CC(=O)NC(C)CCc1ccccc1; C[C](CCc1ccccc1)NC(C)=O + [H]; 4.066
dimethylamino: CC(CCc1ccccc1)N(C)C; C[C](CCc1ccccc1)N(C)C + [H]; 3.989
carboxy: CC(CCc1ccccc1)C(=O)O; C[C](CCc1ccccc1)C(=O)O + [H]; 3.938
ethyl: CCC(C)CCc1ccccc1; CC[C](C)CCc1ccccc1 + [H]; 4.177
bromo: CC(Br)CCc1ccccc1; C[C](Br)CCc1ccccc1 + [H]; 4.216
mercapto: CC(S)CCc1ccccc1; C[C](S)CCc1ccccc1 + [H]; 4.057
isopropyl: CC(C)C(C)CCc1ccccc1; C[C](CCc1ccccc1)C(C)C + [H]; 4.187
methylsulfonyl: CC(CCc1ccccc1)S(C)(=O)=O; C[C](CCc1ccccc1)S(C)(=O)=O + [H]; 4.162
tert-butyl: CC(CCc1ccccc1)C(C)(C)C; C[C](CCc1ccccc1)C(C)(C)C + [H]; 4.190
cyclopropyl: CC(CCc1ccccc1)C1CC1; C[C](CCc1ccccc1)C1CC1 + [H]; 4.118
methylthio: CSC(C)CCc1ccccc1; CS[C](C)CCc1ccccc1 + [H]; 4.013
hydroxy: CC(O)CCc1ccccc1; C[C](O)CCc1ccccc1 + [H]; 4.077
acetyl: CC(=O)C(C)CCc1ccccc1; C[C](CCc1ccccc1)C(C)=O + [H]; 3.827
nitro: CC(CCc1ccccc1)[N+](=O)[O-]; C[C](CCc1ccccc1)[N+](=O)[O-] + [H]; 4.044
benzyl: CC(CCc1ccccc1)Cc1ccccc1; C[C](CCc1ccccc1)Cc1ccccc1 + [H]; 4.198
carbamoyl: CC(CCc1ccccc1)C(N)=O; C[C](CCc1ccccc1)C(N)=O + [H]; 3.955
cyano: CC(C#N)CCc1ccccc1; C[C](C#N)CCc1ccccc1 + [H]; 3.912
formyl: CC(C=O)CCc1ccccc1; C[C](C=O)CCc1ccccc1 + [H]; 3.709
ethynyl: C#CC(C)CCc1ccccc1; C#C[C](C)CCc1ccccc1 + [H]; 3.772
phenyl: CC(CCc1ccccc1)c1ccccc1; C[C](CCc1ccccc1)c1ccccc1 + [H]; 3.783
fluoro: CC(F)CCc1ccccc1; C[C](F)CCc1ccccc1 + [H]; 4.287
acetoxy: CC(=O)OC(C)CCc1ccccc1; C[C](CCc1ccccc1)OC(C)=O + [H]; 4.319
vinyl: C=CC(C)CCc1ccccc1; C=C[C](C)CCc1ccccc1 + [H]; 3.626
methoxy: COC(C)CCc1ccccc1; CO[C](C)CCc1ccccc1 + [H]; 4.150
chloro: CC(Cl)CCc1ccccc1; C[C](Cl)CCc1ccccc1 + [H]; 4.174
amino: CC(N)CCc1ccccc1; C[C](N)CCc1ccccc1 + [H]; 3.969
trifluoromethyl: CC(CCc1ccccc1)C(F)(F)F; C[C](CCc1ccccc1)C(F)(F)F + [H]; 4.262
nitroamino: CC(CCc1ccccc1)N[N+](=O)[O-]; C[C](CCc1ccccc1)N[N+](=O)[O-] + [H]; 4.100
hydroxymethyl: CC(CO)CCc1ccccc1; C[C](CO)CCc1ccccc1 + [H]; 4.146
methoxycarbonyl: COC(=O)C(C)CCc1ccccc1; COC(=O)[C](C)CCc1ccccc1 + [H]; 3.917
methyl: CC(C)CCc1ccccc1; C[C](C)CCc1ccccc1 + [H]; 4.175
aminomethyl: CC(CN)CCc1ccccc1; C[C](CN)CCc1ccccc1 + [H]; 4.173

Hydrogenation of the C#C bond to C=C with [H][H]

substituent: molecule; product; reaction enthalpy (eV)
methylsulfonyl: COCC#CCS(C)(=O)=O; COCC=CCS(C)(=O)=O; -1.839
tert-butyl: COCC#CCC(C)(C)C; COCC=CCC(C)(C)C; -1.701
chloro: COCC#CCCl; COCC=CCCl; -1.881
cyano: COCC#CCC#N; COCC=CCC#N; -1.949
mercapto: COCC#CCS; COCC=CCS; -1.850
cyclopropyl: COCC#CCC1CC1; COCC=CCC1CC1; -1.739
methyl: CCC#CCOC; CCC=CCOC; -1.747
amino: COCC#CCN; COCC=CCN; -1.778
aminomethyl: COCC#CCCN; COCC=CCCN; -1.729
ethyl: CCCC#CCOC; CCCC=CCOC; -1.736
acetamido: COCC#CCNC(C)=O; COCC=CCNC(C)=O; -1.828
trifluoromethyl: COCC#CCC(F)(F)F; COCC=CCC(F)(F)F; -1.844
nitro: COCC#CC[N+](=O)[O-]; COCC=CC[N+](=O)[O-]; -1.916
isopropyl: COCC#CCC(C)C; COCC=CCC(C)C; -1.736
benzyl: COCC#CCCc1ccccc1; COCC=CCCc1ccccc1; -1.748
methylthio: COCC#CCSC; COCC=CCSC; -1.827
vinyl: C=CCC#CCOC; C=CCC=CCOC; -1.752
phenyl: COCC#CCc1ccccc1; COCC=CCc1ccccc1; -1.802
fluoro: COCC#CCF; COCC=CCF; -1.886
hydroxymethyl: COCC#CCCO; COCC=CCCO; -1.763
acetyl: COCC#CCC(C)=O; COCC=CCC(C)=O; -1.784
bromo: COCC#CCBr; COCC=CCBr; -1.873
carboxy: COCC#CCC(=O)O; COCC=CCC(=O)O; -1.830
acetoxy: COCC#CCOC(C)=O; COCC=CCOC(C)=O; -1.861
carbamoyl: COCC#CCC(N)=O; COCC=CCC(N)=O; -1.773
H: CC#CCOC; CC=CCOC; -1.739
methoxy: COCC#CCOC; COCC=CCOC; -1.816
formyl: COCC#CCC=O; COCC=CCC=O; -1.801
dimethylamino: COCC#CCN(C)C; COCC=CCN(C)C; -1.790
methoxycarbonyl: COCC#CCC(=O)OC; COCC=CCC(=O)OC; -1.823
hydroxy: COCC#CCO; COCC=CCO; -1.834

Proton affinity

substituent: molecule; product; proton affinity (eV)
nitro: O=[N+]([O-])c1c[nH]cn1; O=[N+]([O-])c1c[nH]c[nH+]1; 9.067
methyl: Cc1c[nH]cn1; Cc1c[nH]c[nH+]1; 9.947
trifluoromethyl: FC(F)(F)c1c[nH]cn1; FC(F)(F)c1c[nH]c[nH+]1; 9.266
methoxy: COc1c[nH]cn1; COc1c[nH]c[nH+]1; 9.844
hydroxy: Oc1c[nH]cn1; Oc1c[nH]c[nH+]1; 9.619
tert-butyl: CC(C)(C)c1c[nH]cn1; CC(C)(C)c1c[nH]c[nH+]1; 10.028
cyclopropyl: c1nc(C2CC2)c[nH]1; c1[nH]cc(C2CC2)[nH+]1; 10.023
ethynyl: C#Cc1c[nH]cn1; C#Cc1c[nH]c[nH+]1; 9.716
methylsulfonyl: CS(=O)(=O)c1c[nH]cn1; CS(=O)(=O)c1c[nH]c[nH+]1; 9.447
acetamido: CC(=O)Nc1c[nH]cn1; CC(=O)Nc1c[nH]c[nH+]1; 9.905
formyl: O=Cc1c[nH]cn1; O=Cc1c[nH]c[nH+]1; 9.499
aminomethyl: NCc1c[nH]cn1; NCc1c[nH]c[nH+]1; 10.122
methylthio: CSc1c[nH]cn1; CSc1c[nH]c[nH+]1; 9.826
benzyl: c1ccc(Cc2c[nH]cn2)cc1; c1ccc(Cc2c[nH]c[nH+]2)cc1; 10.102
dimethylamino: CN(C)c1c[nH]cn1; CN(C)c1c[nH]c[nH+]1; 10.007
chloro: Clc1c[nH]cn1; Clc1c[nH]c[nH+]1; 9.491
vinyl: C=Cc1c[nH]cn1; C=Cc1c[nH]c[nH+]1; 9.846
ethyl: CCc1c[nH]cn1; CCc1c[nH]c[nH+]1; 9.977
fluoro: Fc1c[nH]cn1; Fc1c[nH]c[nH+]1; 9.321
amino: Nc1c[nH]cn1; Nc1c[nH]c[nH+]1; 9.879
isopropyl: CC(C)c1c[nH]cn1; CC(C)c1c[nH]c[nH+]1; 10.003
phenyl: c1ccc(-c2c[nH]cn2)cc1; c1ccc(-c2c[nH]c[nH+]2)cc1; 9.909
acetyl: CC(=O)c1c[nH]cn1; CC(=O)c1c[nH]c[nH+]1; 9.662
methoxycarbonyl: COC(=O)c1c[nH]cn1; COC(=O)c1c[nH]c[nH+]1; 9.773
cyano: N#Cc1c[nH]cn1; N#Cc1c[nH]c[nH+]1; 9.114
acetoxy: CC(=O)Oc1c[nH]cn1; CC(=O)Oc1c[nH]c[nH+]1; 9.771
carbamoyl: NC(=O)c1c[nH]cn1; NC(=O)c1c[nH]c[nH+]1; 9.574
carboxy: O=C(O)c1c[nH]cn1; O=C(O)c1c[nH]c[nH+]1; 9.550
hydroxymethyl: OCc1c[nH]cn1; OCc1c[nH]c[nH+]1; 9.942
bromo: Brc1c[nH]cn1; Brc1c[nH]c[nH+]1; 9.539